Computed bonds broken and formed (isolated molecules, 298.15 K, bond dissociation enthalpies in kJ/mol, from a machine-learned potential, ±2 kJ/mol)

O=C=NCc1ccco1 + chlorine, ClCl → hydrogen chloride, Cl + O=C=NCc1ccc(Cl)o1: ΔH -109.3 kJ/mol
  broken: H-C in O=C=NCc1ccco1 503.1, Cl-Cl in chlorine, ClCl 242.0
  formed: H-Cl in hydrogen chloride, Cl 431.1, C-Cl in O=C=NCc1ccc(Cl)o1 423.3

C#CCCN=C=S + hydrogen peroxide, OO → OCN=C=S + hydroxymethylacetylene, C#CCO: ΔH -198.8 kJ/mol
  broken: C-C in C#CCCN=C=S 289.8, O-O in hydrogen peroxide, OO 209.5
  formed: C-O in OCN=C=S 361.0, C-O in hydroxymethylacetylene, C#CCO 337.1

C=CCN=C=S + hydrogen peroxide, OO → OCN=C=S + vinyl alcohol, C=CO: ΔH -230.6 kJ/mol
  broken: C-C in C=CCN=C=S 379.7, O-O in hydrogen peroxide, OO 209.5
  formed: C-O in OCN=C=S 361.0, C-O in vinyl alcohol, C=CO 458.8

CC(=O)CCN=C=S + chloromethane, CCl → CCN=C=S + CC(=O)CCl: ΔH 6.8 kJ/mol
  broken: C-C in CC(=O)CCN=C=S 315.4, C-Cl in chloromethane, CCl 349.7
  formed: C-C in CCN=C=S 339.4, C-Cl in CC(=O)CCl 318.9

CC(C)CN=C=S + water, O → OCN=C=S + propane, CCC: ΔH 57.7 kJ/mol
  broken: C-C in CC(C)CN=C=S 334.1, O-H in water, O 496.4
  formed: C-O in OCN=C=S 361.0, C-H in propane, CCC 411.8

CCCN=C=S + water, O → CC(O)CN=C=S + hydrogen, [H][H]: ΔH 75.3 kJ/mol
  broken: C-H in CCCN=C=S 419.6, O-H in water, O 496.4
  formed: C-O in CC(O)CN=C=S 405.3, H-H in hydrogen, [H][H] 435.4